Geometry (computed, isolated molecules, Å, at the energy minimum)

28
C11H15OP
C 0.797 -1.079 -2.687
H 0.430 0.811 5.586
C 0.685 -1.328 -1.320
H 0.121 1.875 4.200
C 0.392 0.152 -3.188
C 0.181 -0.378 -0.437
C -2.085 0.011 4.135
H 2.002 -0.705 -5.151
H 1.578 0.862 4.246
H 1.003 -2.288 -0.935
C -0.122 1.120 -2.318
H -2.795 -0.639 3.628
H -2.226 -0.101 5.210
H -0.433 2.069 -2.729
H 0.361 -1.351 -5.405
P -0.369 -0.487 3.697
O 0.455 0.512 -4.496
C 0.521 0.906 4.504
H -2.289 1.048 3.860
H 0.940 0.019 -6.378
C 0.971 -0.447 -5.399
C -0.224 0.857 -0.968
C -0.327 0.092 1.982
H -0.625 1.619 -0.315
H 0.420 -1.708 1.250
C 0.097 -0.704 0.989
H -0.656 1.108 1.771
H 1.198 -1.844 -3.335

Structure: COc1ccc(/C=C/P(C)C)cc1

22
C9H9NO3
C 2.169 -1.622 -1.870
H -2.496 0.082 1.181
H -2.583 1.314 3.114
H -2.710 3.086 3.113
O -1.240 2.379 1.945
C -0.915 -0.697 -0.032
C 1.075 0.632 -0.193
O 1.783 -3.609 -2.985
C 0.511 1.580 0.632
H 2.968 -0.919 -1.707
C -1.498 0.249 0.806
N 2.586 -2.729 -2.707
H 1.045 2.479 0.901
O 3.752 -2.699 -3.087
C 0.923 -1.575 -1.394
C -0.781 1.393 1.142
H -1.475 -1.586 -0.291
H 2.071 0.801 -0.578
H 0.270 -2.395 -1.663
C -2.534 2.212 2.497
C 0.372 -0.534 -0.539
H -3.291 2.158 1.713

Structure: COc1ccc(/C=C/[N+](=O)[O-])cc1

22
C9H9NO3
O -0.809 2.228 2.169
C 1.407 -2.307 -2.188
C 0.956 -0.351 -0.574
H 2.692 -0.819 -1.740
C 1.696 -1.187 -1.516
N 0.189 -3.089 -2.083
C -1.060 0.611 0.371
H -2.137 0.669 0.374
H 2.073 -2.736 -2.917
C -2.220 2.328 2.238
C -0.433 -0.246 -0.525
O -0.108 -3.739 -3.080
C 1.707 0.457 0.294
O -0.441 -3.089 -1.036
H -1.048 -0.828 -1.193
H 1.677 1.908 1.882
H 2.787 0.413 0.255
H -2.635 2.691 1.297
H -2.669 1.367 2.489
C 1.098 1.297 1.205
C -0.295 1.377 1.251
H -2.429 3.043 3.026

Structure: COc1ccc(/C=C\[N+](=O)[O-])cc1

34
C16H16O2
C -0.296 0.013 2.360
C -0.993 0.511 -2.331
C -1.625 -1.631 -3.238
C 0.095 -0.090 -1.705
H 1.647 1.636 5.444
H 1.969 -2.881 -1.773
H 1.584 2.960 4.255
H -0.569 -1.384 0.774
C 1.490 -2.112 -1.178
H 3.477 -0.362 1.701
H -4.133 1.787 -4.167
H -3.387 1.865 -2.555
H -1.350 0.116 2.576
H -2.413 2.206 -4.007
C 0.337 -1.458 -1.817
C 1.981 0.600 2.891
H -0.357 -3.272 -2.736
H 2.710 1.135 3.479
C 2.022 -1.864 0.031
O 0.080 1.541 4.086
C 0.618 0.739 3.128
C -1.863 -0.264 -3.095
C 2.414 -0.255 1.877
C 0.149 -0.823 1.355
C 1.518 -0.962 1.080
C -3.226 1.600 -3.602
O -2.956 0.219 -3.744
H 0.376 2.873 5.555
C -0.535 -2.211 -2.614
H -1.143 1.574 -2.220
C 0.985 2.290 4.873
H -2.302 -2.215 -3.845
H 2.928 -2.402 0.284
H 0.767 0.522 -1.119

Structure: COc1ccc(/C=C\c2ccc(OC)cc2)cc1

18
C5H9O3P
C -1.062 -1.746 1.322
C 0.677 -2.157 -0.906
H -1.796 -1.089 1.785
H -1.516 -2.722 1.159
O 1.607 2.930 0.701
H 1.159 0.422 0.818
H -0.934 1.681 -1.032
C 0.646 2.860 -0.022
O -1.718 -0.813 -1.194
H -0.200 -1.850 1.980
O 0.102 3.931 -0.629
C 0.303 0.447 0.151
H 1.039 -1.763 -1.854
H 1.508 -2.250 -0.208
H 0.629 4.694 -0.360
P -0.594 -1.053 -0.271
H 0.236 -3.138 -1.078
C -0.086 1.616 -0.363

Structure: CP(C)(=O)/C=C/C(=O)O

19
C5H11O2P
H 2.270 1.964 -1.656
C -0.166 -1.240 0.980
O 1.588 -0.991 -1.474
H -0.241 -1.854 3.001
H -1.019 1.517 -2.053
H -2.254 -0.752 3.364
P 0.767 0.182 -1.114
H -1.040 -0.164 -2.626
C -0.402 0.685 -2.389
H 1.073 2.488 -0.449
O -1.759 -0.498 2.584
C 1.720 1.670 -0.763
H 2.429 1.446 0.032
H 0.497 -2.008 0.594
H 0.147 0.976 -3.283
H -1.547 -2.477 1.992
H -0.889 0.714 0.712
C -0.235 -0.069 0.346
C -0.943 -1.588 2.202

Structure: CP(C)(=O)/C=C/CO